Enthalpies of homolysis (calculated, isolated molecules, 298.15 K, some bonds left out, from a machine-learned potential, ±0.5 kcal/mol)

**N#Cc1cc([SiH3])no1**

bond: radicals formed | enthalpy of homolysis (kcal/mol)
Si-H: N#Cc1cc([SiH2])no1 + hydrogen atom ([H]) | 91.1
C-Si: N#Cc1c[c]no1 + [SiH3] | 104.2
C-C: [C]#N + [SiH3]c1c[c]on1 | 133.6

**C=Cc1cc(CN)on1**

C-N: [CH2]c1cc(C=C)no1 + amino radical ([NH2]) | 73.0
C-H: C=Cc1cc([CH]N)on1 + hydrogen atom ([H]) | 81.1
N-H: C=Cc1cc(C[NH])on1 + hydrogen atom ([H]) | 100.6
C-C: C=Cc1c[c]on1 + [CH2]N | 103.9
C-H: C=[C]c1cc(CN)on1 + hydrogen atom ([H]) | 108.1
C-H: [CH]=Cc1cc(CN)on1 + hydrogen atom ([H]) | 111.6
C-H: C=Cc1[c]c(CN)on1 + hydrogen atom ([H]) | 120.9
C-C: vinyl radical ([CH]=C) + NCc1c[c]no1 | 121.5

**O=CC(F)CO**

C-C: O=C[CH]F + [CH2]O | 78.6
C-C: formyl radical ([CH]=O) + OC[CH]F | 82.3
C-H: O=C[C](F)CO + hydrogen atom ([H]) | 88.3
C-H: O=[C]C(F)CO + hydrogen atom ([H]) | 90.2
C-O: [CH2]C(F)C=O + hydroxyl radical ([OH]) | 94.7
C-H: O=CC(F)[CH]O + hydrogen atom ([H]) | 95.4
C-F: O=C[CH]CO + fluorine atom ([F]) | 102.3
O-H: [O]CC(F)C=O + hydrogen atom ([H]) | 107.3

**Nc1noc(CC=NO)c1Cl**

N-O: [N]=CCc1onc(N)c1Cl + hydroxyl radical ([OH]) | 62.4
C-H: Nc1noc([CH]C=NO)c1Cl + hydrogen atom ([H]) | 78.0
C-C: [CH2]c1onc(N)c1Cl + [CH]=NO | 82.8
O-H: Nc1noc(CC=N[O])c1Cl + hydrogen atom ([H]) | 85.1
N-H: [NH]c1noc(CC=NO)c1Cl + hydrogen atom ([H]) | 96.7
C-C: Nc1no[c]c1Cl + [CH2]C=NO | 98.0
C-Cl: Nc1[c]c(CC=NO)on1 + chlorine atom ([Cl]) | 102.2
C-H: Nc1noc(C[C]=NO)c1Cl + hydrogen atom ([H]) | 105.9
C-N: amino radical ([NH2]) + ON=CCc1on[c]c1Cl | 112.8